Isomers (calculated, isolated molecules, 298.15 K)

C12H10O2 (±0.6 kcal/mol)

| isomer | enthalpy above the lowest of these (kcal/mol) |
| --- | --- |
| C#C/C=C/c1cccc(C(=O)OC)c1 | 0.0 |
| C#Cc1cccc(/C=C/C(=O)OC)c1 | 0.2 |

C14H23N7 (±0.9 kcal/mol)

| isomer | enthalpy above the lowest of these (kcal/mol) |
| --- | --- |
| CN(C)CN(C)[C@@H]1C[C@@H](C#N)C[C@@H](Nc2cnccn2)N1 | 0.0 |
| CN[C@@H](CCN1CN[C@@H]2[C@H](C#N)CNC[C@@H]21)c1cc[nH]n1 | 13.6 |

C11H5F3O (±0.7 kcal/mol)

| isomer | enthalpy above the lowest of these (kcal/mol) |
| --- | --- |
| C#Cc1cc2ccc(C(F)(F)F)cc2o1 | 0.0 |
| C#Cc1ccc2cc(C(F)(F)F)oc2c1 | 2.5 |
| C#Cc1ccc(OC(F)(F)F)cc1C#C | 36.0 |
| C#Cc1cccc(C#C)c1OC(F)(F)F | 37.9 |

C8H9NO (±0.5 kcal/mol)

| isomer | enthalpy above the lowest of these (kcal/mol) |
| --- | --- |
| c1cnc2c(c1)CCCO2 | 0.0 |
| C=Cc1cccnc1OC | 16.2 |
| C=COCc1ccncc1 | 25.3 |
| C=CCC(=N)c1ccco1 | 32.8 |
| C#CCC[C@@H](C=O)CC#N | 49.0 |
| CC#CCC#CNC(C)=O | 69.3 |

C3H6BBrO3 (±0.4 kcal/mol)

| isomer | enthalpy above the lowest of these (kcal/mol) |
| --- | --- |
| O=C(CBr)CB(O)O | 0.0 |
| O=C[C@@H](CBr)B(O)O | 4.9 |
| OB(O)/C=C(\O)CBr | 5.7 |
| O=CC[C@@H](Br)B(O)O | 7.4 |
| OB(O)C/C(O)=C/Br | 8.7 |
| OB(O)/C=C/[C@@H](O)Br | 15.3 |
| OB(O)/C=C\OCBr | 21.1 |

C7H9N3OS2 (±0.6 kcal/mol)

| isomer | enthalpy above the lowest of these (kcal/mol) |
| --- | --- |
| O=C(N[C@@H]1CCCS1)c1ncns1 | 0.0 |
| CC(=O)NNC(=S)Nc1cccs1 | 23.9 |
| C[S@@](=O)NC(=S)Nc1ccncc1 | 29.9 |

C6H11FO2 (±0.19 kcal/mol)

| isomer | enthalpy above the lowest of these (kcal/mol) |
| --- | --- |
| COC[C@@H](O)/C=C/CF | 0.0 |
| COC[C@@H](O)/C=C\CF | 2.4 |

C12H20O3 (±0.2 kcal/mol)

| isomer | enthalpy above the lowest of these (kcal/mol) |
| --- | --- |
| C=C[C@@H](OC/C=C/C(C)(C)C)C(=O)OC | 0.0 |
| C=C[C@@H](OC/C=C\C(C)(C)C)C(=O)OC | 5.4 |